# Isomers (computed, gas phase, 298.15 K, from a machine-learned potential, ±0.4 kcal/mol)

## C6H12BNO3

isomer: ΔH relative to the lowest isomer listed (kcal/mol)
C=CCCOC(=N)CB(O)O: 31.9
CC(C)[C@H]1C(=O)N[C@@H]1B(O)O: 19.5
NC[C@H]1CC[C@H](B(O)O)C1=O: 11.8
CC(=O)[C@H]1CCCN1B(O)O: 0.0

## C14H18ClNOS

Cc1cc(Cl)ccc1N[C@H]1CS[C@@H]2CCO[C@H]2C1: 3.4
Cc1cc(Cl)ccc1N[C@H]1CS[C@H]2CCO[C@H]2C1: 0.0
Cc1cc(Cl)ccc1N[C@H]1CS[C@@H]2CCO[C@@H]2C1: 5.3
Cc1cc(Cl)ccc1N[C@H]1CS[C@H]2CCO[C@@H]2C1: 2.6